Calculated enthalpies of isomers of C15H24N2O2 (isolated molecules, 298.15 K, machine-learned potential, ±0.013 eV)

isomer: relative enthalpy (eV)
OCC[C@H]1NCCCCC[C@H]1OCc1ccncc1: 0.000
OCC[C@H]1NCCCCC[C@@H]1OCc1ccncc1: 0.091